## Calculated electron affinities of radicals (isolated molecules, 298.15 K, from a machine-learned potential, ±0.4 kcal/mol)

radical: anion, electron affinity (kcal/mol)
- [O]CCC#CCC1CC1: [O-]CCC#CCC1CC1, 48.0
- [O]CC#CCO: [O-]CC#CCO, 52.1
- [S]CC#CCC1CC1: [S-]CC#CCC1CC1, 52.4
- [O]CC#CCF: [O-]CC#CCF, 52.6